Geometry (calculated, gas phase, Å, at the energy minimum)

29
C10H16N2O
C 0.7398 1.6043 0.0374
C 2.0951 2.2961 -0.0776
H -3.3590 -2.8157 0.8478
H 2.8110 1.9051 0.6459
C -0.2270 2.2264 -0.9743
H 1.9705 3.3603 0.1202
H 2.9673 -0.0124 -0.5896
H -1.9929 -2.1137 1.7174
H -0.7824 1.3355 1.5668
C -1.5636 -2.6592 -0.3210
H 2.5181 2.1907 -1.0770
H -2.0704 -2.5931 -1.2870
H -1.3428 -3.7129 -0.1411
H -2.2718 -0.3154 0.2495
N 2.0901 -1.8643 -0.7369
C -2.5119 -2.1390 0.7525
C 0.8393 0.1138 -0.2340
C -0.2709 -1.8944 -0.3867
H 0.9802 -3.5983 -0.8200
H 0.1477 2.1111 -1.9920
H -0.3391 3.2915 -0.7696
O -3.0417 -0.8698 0.4320
N -0.3068 -0.5777 -0.1735
C 0.9428 -2.5281 -0.6615
C 0.1938 1.8043 1.4547
H -1.2077 1.7584 -0.9156
C 2.0313 -0.5465 -0.5260
H 0.8687 1.3733 2.1951
H 0.0920 2.8695 1.6640

Structure: CC(C)(C)c1cncc(CCO)n1

35
C13H20ClN
H -3.6597 1.4487 -1.7819
H 1.0442 3.2044 -0.4093
H 1.9712 1.1114 -1.3124
C 1.3448 2.7894 0.5521
Cl -2.6071 -0.8659 -2.6459
N -2.4503 2.2359 -0.3012
H 1.3043 -0.1554 2.3110
H -2.2566 -2.0912 0.7196
C 0.2849 -2.1685 -1.6388
H -0.3158 -2.0719 -2.5383
C -0.4488 -1.6323 -0.4038
H -2.3914 -2.5416 -0.9802
C -0.8919 -0.1516 -0.5527
C -1.2667 2.0795 0.2837
H 0.8638 3.3585 1.3447
C -1.7128 -2.4842 -0.1402
H -0.9799 2.8971 0.9259
C 1.3166 0.9067 2.1057
H 1.3935 -1.4961 0.8207
H -0.1142 -1.5548 1.7383
C 1.0567 1.2726 0.6376
C -2.7685 1.3020 -1.1868
C -0.3910 0.9912 0.1457
H 2.0116 -0.4085 -0.4439
H 1.2274 -1.6507 -1.8054
C -2.0261 0.1421 -1.3443
H -1.3966 -3.4994 0.0984
H 2.2938 1.2931 2.3999
H 0.5026 -2.9918 0.9352
H 3.0903 0.8909 0.0325
H 0.5042 -3.2270 -1.4895
C 2.0854 0.6626 -0.3245
C 0.3958 -1.9110 0.8441
H 2.4193 2.9332 0.6647
H 0.5673 1.3828 2.7395

Structure: CC(C)(C)c1cncc(Cl)c1C(C)(C)C